Electron affinities of radicals, computed (isolated molecules, 298.15 K, ±2 kJ/mol)

radical                        anion                           electron affinity (kJ/mol)
CC(=O)CC(C(=O)N[CH]C#N)C(C)C   CC(=O)CC(C(=O)N[CH-]C#N)C(C)C   145
CC(=O)C[C](C(=O)NCC#N)C(C)C    CC(=O)C[C-](C(=O)NCC#N)C(C)C    200
[CH2]C(=O)Oc1csc(Br)n1         [CH2-]C(=O)Oc1csc(Br)n1         234
CC(=O)[CH]C(C(=O)NCC#N)C(C)C   CC(=O)[CH-]C(C(=O)NCC#N)C(C)C   270
[CH2]S(=O)(=O)CO[SiH2]CF       [CH2-]S(=O)(=O)CO[SiH2]CF       276
[CH2]C(=O)CC(C(=O)NCC#N)C(C)C  [CH2-]C(=O)CC(C(=O)NCC#N)C(C)C  285
CC(=O)CC(C(=O)[N]CC#N)C(C)C    CC(=O)CC(C(=O)[N-]CC#N)C(C)C    336